**Enthalpies of isomers, computed (isolated molecules, 298.15 K)**

C9H19OPSi (±0.2 kcal/mol):

isomer,ΔH relative to the lowest isomer listed (kcal/mol)
CP(C)[C@@H]1C[C@@H]1C(=O)[Si](C)(C)C,3.5
CP(C)[C@@H]1C[C@H]1C(=O)[Si](C)(C)C,0.0

C7H8N2O2 (±0.5 kcal/mol):

isomer,ΔH relative to the lowest isomer listed (kcal/mol)
N#CC[C@@H]1C(=O)N[C@H]1[C@H]1CO1,55.8
N#CC[C@@H]1NC(=O)[C@@H]1[C@@H]1CO1,55.4
C#C[C@@H]1NC(=O)[C@@H]1NC(C)=O,54.5
C#CC[C@@H]1C(=O)N[C@H]1C(N)=O,47.8
CC#C[C@@H]1NC(=O)[C@H]1C(N)=O,44.4
N[C@@H]1NC(=O)[C@@H]1c1ccco1,34.9
C#CC[C@@H]1C(=O)NC(=O)[C@H]1N,33.1
CC(=O)[C@@H]1NC(=O)[C@H]1CC#N,27.9
CC(=O)C[C@@H]1NC(=O)[C@@H]1C#N,27.4
CC(=O)[C@@H]1C(=O)N[C@H]1CC#N,26.5
N#C[C@@H]1CC[C@H](C(N)=O)C1=O,7.2
CC[C@@H]1C(=O)NC(=O)[C@H]1C#N,0.0